A distorted molecule: computed positions (Å), relaxed positions (Å), forces (eV/Å, ±0.009) and work on the way back, half of force times distance (eV); atoms in the order of the SMILES, hydrogens last

## COC[C@@H](OC(C)=O)C(F)(F)F

atom	x (Å)	y (Å)	z (Å)	x0 (Å)	y0 (Å)	z0 (Å)	Fx (eV/Å)	Fy (eV/Å)	Fz (eV/Å)	work (eV)
C1	1.82	-1.08	1.52	1.82	-1.08	1.52	-0.01	0.00	0.01	0.00
O2	0.68	-1.58	0.83	0.68	-1.58	0.83	-0.01	0.05	0.01	0.00
C3	-0.51	-0.92	1.18	-0.51	-0.92	1.18	0.01	-0.13	0.01	0.00
C4	-0.62	0.43	0.49	-0.62	0.43	0.49	-0.57	-0.57	-0.36	0.00
O5	-0.63	0.23	-0.92	-0.63	0.23	-0.92	0.00	0.02	0.06	0.00
C6	0.53	0.51	-1.57	0.53	0.51	-1.57	0.05	0.00	-0.01	0.00
C7	0.41	0.16	-3.02	0.41	0.16	-3.02	-0.02	0.01	0.00	0.00
O8	1.50	0.98	-1.03	1.50	0.98	-1.03	-0.03	0.01	0.03	0.00
C9	-1.92	1.13	0.83	-1.92	1.13	0.83	-2.29	-0.69	-0.24	0.00
F10	-2.04	2.29	0.18	-2.04	2.29	0.18	-0.47	-1.07	0.27	0.00
F11	-1.96	1.39	2.15	-1.96	1.39	2.15	-0.50	-0.50	-0.95	0.00
F12	-3.21	0.24	0.48	-2.99	0.39	0.54	3.89	2.69	1.11	0.66
H13	1.67	-1.14	2.60	1.67	-1.14	2.60	-0.01	0.00	0.00	0.00
H14	2.04	-0.05	1.23	2.04	-0.05	1.23	0.02	0.01	0.00	0.00
H15	2.65	-1.70	1.23	2.65	-1.70	1.23	0.01	0.00	0.00	0.00
H16	-1.32	-1.56	0.84	-1.32	-1.56	0.84	-0.02	0.06	0.00	0.00
H17	-0.59	-0.79	2.26	-0.59	-0.79	2.26	0.00	0.00	0.01	0.00
H18	0.19	1.09	0.76	0.19	1.09	0.76	-0.06	0.13	0.05	0.00
H19	0.22	-0.91	-3.11	0.22	-0.91	-3.11	0.00	-0.01	0.01	0.00
H20	-0.44	0.69	-3.45	-0.44	0.69	-3.45	0.00	-0.01	0.00	0.00
H21	1.32	0.43	-3.53	1.32	0.43	-3.53	0.01	0.01	0.00	0.00

Sum of the work: 0.66 eV. Energy above the relaxed shape: 0.85 eV